Conformers of C#CC[C@@H](C=C)OC/C=C/OC (computed, isolated molecules, atoms numbered as in the SMILES, hydrogens last, machine-learned potential, ±0.1 kcal/mol)

{"conformer": "1", "shape": "C2-C3-C4-C5 60°; C3-C4-C5-C6 110°; C3-C4-O7-C8 156°; C4-O7-C8-C9 -75°; O7-C8-C9-C10 116°", "energy_above_the_lowest_kcal_per_mol": 0.00}
{"conformer": "2", "shape": "C2-C3-C4-C5 -57°; C3-C4-C5-C6 -116°; C3-C4-O7-C8 170°; C4-O7-C8-C9 -69°; O7-C8-C9-C10 116°", "energy_above_the_lowest_kcal_per_mol": 0.26}
{"conformer": "3", "shape": "C2-C3-C4-C5 169°; C3-C4-C5-C6 109°; C3-C4-O7-C8 155°; C4-O7-C8-C9 176°; O7-C8-C9-C10 -116°", "energy_above_the_lowest_kcal_per_mol": 0.90}
{"conformer": "4", "shape": "C2-C3-C4-C5 66°; C3-C4-C5-C6 123°; C3-C4-O7-C8 85°; C4-O7-C8-C9 177°; O7-C8-C9-C10 116°", "energy_above_the_lowest_kcal_per_mol": 1.39}
{"conformer": "5", "shape": "C2-C3-C4-C5 65°; C3-C4-C5-C6 127°; C3-C4-O7-C8 92°; C4-O7-C8-C9 80°; O7-C8-C9-C10 109°", "energy_above_the_lowest_kcal_per_mol": 2.15}